**Computed reaction enthalpies from bond strengths (isolated molecules, 298.15 K, bond dissociation enthalpies in kJ/mol, ±2 kJ/mol)**

CC(C)C1CC(=O)NC1=O + Br → CBr + CCC1CC(=O)NC1=O
Broken: C-C in CC(C)C1CC(=O)NC1=O 372.8, Br-H in Br 364.7
Formed: C-Br in CBr 293.5, C-H in CCC1CC(=O)NC1=O 416.5
ΔH = 737.5 - 710.0 = 27.5 kJ/mol

CC1CC(=O)NC1=O + Br → CC1C(=O)NC(=O)C1Br + [H][H]
Broken: C-H in CC1CC(=O)NC1=O 398.3, Br-H in Br 364.7
Formed: C-Br in CC1C(=O)NC(=O)C1Br 255.7, H-H in [H][H] 435.4
ΔH = 763.0 - 691.1 = 71.9 kJ/mol